Calculated enthalpies of isomers (gas phase, 298.15 K):

C15H17BrO3S3 (±0.014 eV)

| isomer | ΔH relative to the lowest isomer listed (eV) |
| --- | --- |
| CS(=O)(=O)[C@@H]1CCS[C@H]2S[C@@H](C(=O)c3cccc(Br)c3)C[C@@H]21 | 0.150 |
| CS(=O)(=O)[C@@H]1CCS[C@@H]2S[C@@H](C(=O)c3cccc(Br)c3)C[C@H]21 | 0.126 |
| CS(=O)(=O)[C@@H]1CCS[C@H]2S[C@@H](C(=O)c3cccc(Br)c3)C[C@H]21 | 0.106 |
| CS(=O)(=O)[C@@H]1CCS[C@@H]2S[C@H](C(=O)c3cccc(Br)c3)C[C@H]21 | 0.000 |

C11H9F3N6O2 (±0.04 eV)

| isomer | ΔH relative to the lowest isomer listed (eV) |
| --- | --- |
| O=C(Nc1cnn[nH]1)[C@@]1(OCC(F)(F)F)Cc2ncncc21 | 1.948 |
| Cc1cc(OC(F)(F)F)c(Cc2ncnc(C(N)=O)n2)nn1 | 0.000 |

C11H15N3O3 (±0.03 eV)

| isomer | ΔH relative to the lowest isomer listed (eV) |
| --- | --- |
| CC(C)(C)NC(=O)Nc1ccc([N+](=O)[O-])cc1 | 2.336 |
| CC(=O)NCNC(=O)[C@@H](N)Oc1ccccc1 | 0.000 |

C7H6N8O3 (±0.012 eV)

| isomer | ΔH relative to the lowest isomer listed (eV) |
| --- | --- |
| O=C(Nc1cncnc1)n1nnc(O/C=N/O)n1 | 0.076 |
| O=C(Nc1cncnc1)n1nnc(O/C=N\O)n1 | 0.000 |